**Effects of one substituent (computed, isolated molecules, 298.15 K, from a machine-learned potential, ±2 kJ/mol)**

**Bond dissociation enthalpy**

substituent      molecule              product                       bond dissociation enthalpy (kJ/mol)
methylthio       CSc1cscc1C            CSc1cs[c]c1C + [H]            490
dimethylamino    Cc1cscc1N(C)C         Cc1[c]scc1N(C)C + [H]         490
tert-butyl       Cc1cscc1C(C)(C)C      Cc1[c]scc1C(C)(C)C + [H]      490
cyclopropyl      Cc1cscc1C1CC1         Cc1[c]scc1C1CC1 + [H]         491
ethyl            CCc1cscc1C            CCc1cs[c]c1C + [H]            491
aminomethyl      Cc1cscc1CN            Cc1[c]scc1CN + [H]            491
benzyl           Cc1cscc1Cc1ccccc1     Cc1[c]scc1Cc1ccccc1 + [H]     492
phenyl           Cc1cscc1-c1ccccc1     Cc1[c]scc1-c1ccccc1 + [H]     492
methyl           Cc1cscc1C             Cc1[c]scc1C + [H]             492
isopropyl        Cc1cscc1C(C)C         Cc1[c]scc1C(C)C + [H]         492
hydroxymethyl    Cc1cscc1CO            Cc1[c]scc1CO + [H]            492
methoxy          COc1cscc1C            COc1cs[c]c1C + [H]            492
vinyl            C=Cc1cscc1C           C=Cc1cs[c]c1C + [H]           492
amino            Cc1cscc1N             Cc1[c]scc1N + [H]             492
bromo            Cc1cscc1Br            Cc1[c]scc1Br + [H]            492
hydroxy          Cc1cscc1O             Cc1[c]scc1O + [H]             493
chloro           Cc1cscc1Cl            Cc1[c]scc1Cl + [H]            493
mercapto         Cc1cscc1S             Cc1[c]scc1S + [H]             493
H                Cc1ccsc1              Cc1[c]scc1 + [H]              493
acetamido        CC(=O)Nc1cscc1C       CC(=O)Nc1cs[c]c1C + [H]       493
fluoro           Cc1cscc1F             Cc1[c]scc1F + [H]             493
formyl           Cc1cscc1C=O           Cc1[c]scc1C=O + [H]           493
ethynyl          C#Cc1cscc1C           C#Cc1cs[c]c1C + [H]           493
acetyl           CC(=O)c1cscc1C        CC(=O)c1cs[c]c1C + [H]        493
acetoxy          CC(=O)Oc1cscc1C       CC(=O)Oc1cs[c]c1C + [H]       493
methylsulfonyl   Cc1cscc1S(C)(=O)=O    Cc1[c]scc1S(C)(=O)=O + [H]    494
carbamoyl        Cc1cscc1C(N)=O        Cc1[c]scc1C(N)=O + [H]        494
methoxycarbonyl  COC(=O)c1cscc1C       COC(=O)c1cs[c]c1C + [H]       494
carboxy          Cc1cscc1C(=O)O        Cc1[c]scc1C(=O)O + [H]        495
trifluoromethyl  Cc1cscc1C(F)(F)F      Cc1[c]scc1C(F)(F)F + [H]      495
nitro            Cc1cscc1[N+](=O)[O-]  Cc1[c]scc1[N+](=O)[O-] + [H]  495
cyano            Cc1cscc1C#N           Cc1[c]scc1C#N + [H]           496

substituent      molecule                      product                               bond dissociation enthalpy (kJ/mol)
acetyl           CC(=O)N1CCC(CN)CC1=O          CC(=O)N1CC[C](CN)CC1=O + [H]          403
carbamoyl        NCC1CCN(C(N)=O)C(=O)C1        NC[C]1CCN(C(N)=O)C(=O)C1 + [H]        403
methoxycarbonyl  COC(=O)N1CCC(CN)CC1=O         COC(=O)N1CC[C](CN)CC1=O + [H]         406
carboxy          NCC1CCN(C(=O)O)C(=O)C1        NC[C]1CCN(C(=O)O)C(=O)C1 + [H]        406
H                NCC1CCNC(=O)C1                NC[C]1CCNC(=O)C1 + [H]                406
acetoxy          CC(=O)ON1CCC(CN)CC1=O         CC(=O)ON1CC[C](CN)CC1=O + [H]         406
hydroxymethyl    NCC1CCN(CO)C(=O)C1            NC[C]1CCN(CO)C(=O)C1 + [H]            406
methylsulfonyl   CS(=O)(=O)N1CCC(CN)CC1=O      CS(=O)(=O)N1CC[C](CN)CC1=O + [H]      406
methoxy          CON1CCC(CN)CC1=O              CON1CC[C](CN)CC1=O + [H]              407
tert-butyl       CC(C)(C)N1CCC(CN)CC1=O        CC(C)(C)N1CC[C](CN)CC1=O + [H]        407
isopropyl        CC(C)N1CCC(CN)CC1=O           CC(C)N1CC[C](CN)CC1=O + [H]           407
cyclopropyl      NCC1CCN(C2CC2)C(=O)C1         NC[C]1CCN(C2CC2)C(=O)C1 + [H]         408
phenyl           NCC1CCN(c2ccccc2)C(=O)C1      NC[C]1CCN(c2ccccc2)C(=O)C1 + [H]      408
methylthio       CSN1CCC(CN)CC1=O              CSN1CC[C](CN)CC1=O + [H]              408
methyl           CN1CCC(CN)CC1=O               CN1CC[C](CN)CC1=O + [H]               409
amino            NCC1CCN(N)C(=O)C1             NC[C]1CCN(N)C(=O)C1 + [H]             409
aminomethyl      NCC1CCN(CN)C(=O)C1            NC[C]1CCN(CN)C(=O)C1 + [H]            409
benzyl           NCC1CCN(Cc2ccccc2)C(=O)C1     NC[C]1CCN(Cc2ccccc2)C(=O)C1 + [H]     409
ethyl            CCN1CCC(CN)CC1=O              CCN1CC[C](CN)CC1=O + [H]              409
fluoro           NCC1CCN(F)C(=O)C1             NC[C]1CCN(F)C(=O)C1 + [H]             409
mercapto         NCC1CCN(S)C(=O)C1             NC[C]1CCN(S)C(=O)C1 + [H]             409
dimethylamino    CN(C)N1CCC(CN)CC1=O           CN(C)N1CC[C](CN)CC1=O + [H]           409
hydroxy          NCC1CCN(O)C(=O)C1             NC[C]1CCN(O)C(=O)C1 + [H]             409
formyl           NCC1CCN(C=O)C(=O)C1           NC[C]1CCN(C=O)C(=O)C1 + [H]           409
bromo            NCC1CCN(Br)C(=O)C1            NC[C]1CCN(Br)C(=O)C1 + [H]            409
chloro           NCC1CCN(Cl)C(=O)C1            NC[C]1CCN(Cl)C(=O)C1 + [H]            409
vinyl            C=CN1CCC(CN)CC1=O             C=CN1CC[C](CN)CC1=O + [H]             410
trifluoromethyl  NCC1CCN(C(F)(F)F)C(=O)C1      NC[C]1CCN(C(F)(F)F)C(=O)C1 + [H]      410
nitro            NCC1CCN([N+](=O)[O-])C(=O)C1  NC[C]1CCN([N+](=O)[O-])C(=O)C1 + [H]  410
cyano            N#CN1CCC(CN)CC1=O             N#CN1CC[C](CN)CC1=O + [H]             410
ethynyl          C#CN1CCC(CN)CC1=O             C#CN1CC[C](CN)CC1=O + [H]             410

**Deprotonation enthalpy**

substituent       molecule                            product                                 deprotonation enthalpy (kJ/mol)
dihydroxyboryl    C[Si](C)(C)C(=O)CCC(=O)B(O)O        C[Si](C)(C)C(=O)[CH-]CC(=O)B(O)O        1385
trimethylsilyl    C[Si](C)(C)C(=O)CCC(=O)[Si](C)(C)C  C[Si](C)(C)C(=O)[CH-]CC(=O)[Si](C)(C)C  1447
allyl             C=CCC(=O)CCC(=O)[Si](C)(C)C         C=CCC(=O)C[CH-]C(=O)[Si](C)(C)C         1450
trifluoromethoxy  C[Si](C)(C)C(=O)CCC(=O)OC(F)(F)F    C[Si](C)(C)C(=O)[CH-]CC(=O)OC(F)(F)F    1457
cyclobutyl        C[Si](C)(C)C(=O)CCC(=O)C1CCC1       C[Si](C)(C)C(=O)[CH-]CC(=O)C1CCC1       1460
H                 C[Si](C)(C)C(=O)CCC=O               C[Si](C)(C)C(=O)[CH-]CC=O               1462
methoxy           COC(=O)CCC(=O)[Si](C)(C)C           COC(=O)C[CH-]C(=O)[Si](C)(C)C           1487